Bond strengths (computed, gas phase, 298.15 K, from a machine-learned potential, ±0.5 kcal/mol)

O=C(NCCl)NCBr:

{"bond": "N-H", "radicals_formed": "O=C([N]CCl)NCBr + hydrogen atom, [H]", "bond_dissociation_enthalpy_kcal_per_mol": 105.7}
{"bond": "N-H", "radicals_formed": "O=C([N]CBr)NCCl + hydrogen atom, [H]", "bond_dissociation_enthalpy_kcal_per_mol": 104.5}
{"bond": "C-H", "radicals_formed": "O=C(N[CH]Br)NCCl + hydrogen atom, [H]", "bond_dissociation_enthalpy_kcal_per_mol": 97.0}
{"bond": "C-N", "radicals_formed": "O=[C]NCCl + [NH]CBr", "bond_dissociation_enthalpy_kcal_per_mol": 96.0}
{"bond": "C-N", "radicals_formed": "O=[C]NCBr + [NH]CCl", "bond_dissociation_enthalpy_kcal_per_mol": 95.8}
{"bond": "C-H", "radicals_formed": "O=C(N[CH]Cl)NCBr + hydrogen atom, [H]", "bond_dissociation_enthalpy_kcal_per_mol": 95.5}
{"bond": "C-N", "radicals_formed": "[NH]C(=O)NCCl + [CH2]Br", "bond_dissociation_enthalpy_kcal_per_mol": 92.2}
{"bond": "C-N", "radicals_formed": "[NH]C(=O)NCBr + [CH2]Cl", "bond_dissociation_enthalpy_kcal_per_mol": 91.0}
{"bond": "C-Cl", "radicals_formed": "[CH2]NC(=O)NCBr + chlorine atom, [Cl]", "bond_dissociation_enthalpy_kcal_per_mol": 79.0}
{"bond": "C-Br", "radicals_formed": "[CH2]NC(=O)NCCl + bromine atom, [Br]", "bond_dissociation_enthalpy_kcal_per_mol": 65.2}

CC(=O)NCC=CN(C)C:

{"bond": "C-H", "radicals_formed": "CC(=O)NC[C]=CN(C)C + hydrogen atom, [H]", "bond_dissociation_enthalpy_kcal_per_mol": 110.7}
{"bond": "N-H", "radicals_formed": "CC(=O)[N]CC=CN(C)C + hydrogen atom, [H]", "bond_dissociation_enthalpy_kcal_per_mol": 106.9}
{"bond": "C-H", "radicals_formed": "CC(=O)NCC=[C]N(C)C + hydrogen atom, [H]", "bond_dissociation_enthalpy_kcal_per_mol": 106.2}
{"bond": "C-H", "radicals_formed": "[CH2]C(=O)NCC=CN(C)C + hydrogen atom, [H]", "bond_dissociation_enthalpy_kcal_per_mol": 98.4}
{"bond": "C-N", "radicals_formed": "acetyl radical, C[C]=O + CN(C)C=CC[NH]", "bond_dissociation_enthalpy_kcal_per_mol": 97.0}
{"bond": "C-N", "radicals_formed": "[CH]=CCNC(C)=O + C[N]C", "bond_dissociation_enthalpy_kcal_per_mol": 95.9}
{"bond": "C-C", "radicals_formed": "[CH2]NC(C)=O + [CH]=CN(C)C", "bond_dissociation_enthalpy_kcal_per_mol": 95.5}
{"bond": "C-H", "radicals_formed": "[CH2]N(C)C=CCNC(C)=O + hydrogen atom, [H]", "bond_dissociation_enthalpy_kcal_per_mol": 91.1}
{"bond": "C-C", "radicals_formed": "methyl radical, [CH3] + CN(C)C=CCN[C]=O", "bond_dissociation_enthalpy_kcal_per_mol": 87.4}
{"bond": "C-H", "radicals_formed": "CC(=O)N[CH]C=CN(C)C + hydrogen atom, [H]", "bond_dissociation_enthalpy_kcal_per_mol": 79.6}
{"bond": "C-N", "radicals_formed": "CC([NH])=O + [CH2]C=CN(C)C", "bond_dissociation_enthalpy_kcal_per_mol": 79.6}
{"bond": "C-N", "radicals_formed": "C[N]C=CCNC(C)=O + methyl radical, [CH3]", "bond_dissociation_enthalpy_kcal_per_mol": 66.2}